# Bond strengths, computed (gas phase, 298.15 K, some bonds left out, from a machine-learned potential, ±0.5 kcal/mol)

## SC1CCC(Cl)C1

bond: radicals formed, bond dissociation enthalpy (kcal/mol)
C-S: [SH] (sulfanyl radical) + ClC1C[CH]CC1, 71.4
C-Cl: SC1C[CH]CC1 + [Cl] (chlorine atom), 82.6
S-H: [S]C1CCC(Cl)C1 + [H] (hydrogen atom), 87.2
C-H: S[C]1CCC(Cl)C1 + [H] (hydrogen atom), 91.0
C-H: SC1[CH]C(Cl)CC1 + [H] (hydrogen atom), 95.0
C-H: SC1CC[C](Cl)C1 + [H] (hydrogen atom), 95.1
C-H: SC1C[CH]C(Cl)C1 + [H] (hydrogen atom), 95.6
C-H: SC1[CH]CC(Cl)C1 + [H] (hydrogen atom), 96.3

## SC1CCC(S)C1

C-S: [SH] (sulfanyl radical) + SC1C[CH]CC1, 71.4
S-H: [S]C1CCC(S)C1 + [H] (hydrogen atom), 87.3
C-H: S[C]1CCC(S)C1 + [H] (hydrogen atom), 90.8
C-H: SC1[CH]CC(S)C1 + [H] (hydrogen atom), 95.6
C-H: SC1[CH]C(S)CC1 + [H] (hydrogen atom), 95.9

## SC1CCC(c2ccccc2)C1

C-S: [SH] (sulfanyl radical) + [CH]1CCC(c2ccccc2)C1, 71.9
C-H: SC1CC[C](c2ccccc2)C1 + [H] (hydrogen atom), 83.5
S-H: [S]C1CCC(c2ccccc2)C1 + [H] (hydrogen atom), 87.2
C-H: S[C]1CCC(c2ccccc2)C1 + [H] (hydrogen atom), 91.9
C-H: SC1[CH]C(c2ccccc2)CC1 + [H] (hydrogen atom), 95.1
C-H: SC1[CH]CC(c2ccccc2)C1 + [H] (hydrogen atom), 95.7
C-H: SC1C[CH]C(c2ccccc2)C1 + [H] (hydrogen atom), 96.7
C-C: SC1C[CH]CC1 + [c]1ccccc1 (phenyl radical), 99.4
C-H: SC1CCC(c2[c]cccc2)C1 + [H] (hydrogen atom), 112.4
C-H: SC1CCC(c2c[c]ccc2)C1 + [H] (hydrogen atom), 112.5
C-H: SC1CCC(c2cc[c]cc2)C1 + [H] (hydrogen atom), 112.9

## c1ccc(CC2CCC(c3ccccc3)C2)cc1

C-C: [CH2]c1ccccc1 (benzyl radical) + [CH]1CCC(c2ccccc2)C1, 74.4
C-H: c1ccc(CC2CC[C](c3ccccc3)C2)cc1 + [H] (hydrogen atom), 82.8
C-H: [CH](c1ccccc1)C1CCC(c2ccccc2)C1 + [H] (hydrogen atom), 88.2
C-H: c1ccc(C[C]2CCC(c3ccccc3)C2)cc1 + [H] (hydrogen atom), 95.2
C-H: [CH]1CC(Cc2ccccc2)CC1c1ccccc1 + [H] (hydrogen atom), 96.0
C-H: [CH]1C(Cc2ccccc2)CCC1c1ccccc1 + [H] (hydrogen atom), 96.4
C-H: [CH]1CC(c2ccccc2)CC1Cc1ccccc1 + [H] (hydrogen atom), 97.2
C-C: [CH]1CCC(Cc2ccccc2)C1 + [c]1ccccc1 (phenyl radical), 99.1
C-C: [c]1ccccc1 (phenyl radical) + [CH2]C1CCC(c2ccccc2)C1, 103.1
C-H: [c]1ccccc1C1CCC(Cc2ccccc2)C1 + [H] (hydrogen atom), 111.9
C-H: [c]1ccccc1CC1CCC(c2ccccc2)C1 + [H] (hydrogen atom), 112.3
C-H: [c]1cccc(C2CCC(Cc3ccccc3)C2)c1 + [H] (hydrogen atom), 112.4
C-H: [c]1cccc(CC2CCC(c3ccccc3)C2)c1 + [H] (hydrogen atom), 112.4
C-H: [c]1ccc(CC2CCC(c3ccccc3)C2)cc1 + [H] (hydrogen atom), 112.8
C-H: [c]1ccc(C2CCC(Cc3ccccc3)C2)cc1 + [H] (hydrogen atom), 112.9

## BrC1CCCC(Br)C1

C-Br: [Br] (bromine atom) + BrC1C[CH]CCC1, 71.3
C-H: BrC1[CH]CCC(Br)C1 + [H] (hydrogen atom), 96.3
C-H: Br[C]1CCCC(Br)C1 + [H] (hydrogen atom), 97.7
C-H: BrC1C[CH]CC(Br)C1 + [H] (hydrogen atom), 99.2

## BrC1CCCC(C2CC2)C1

C-Br: [Br] (bromine atom) + [CH]1CCCC(C2CC2)C1, 72.3
C-H: BrC1CCC[C](C2CC2)C1 + [H] (hydrogen atom), 96.2
C-H: Br[C]1CCCC(C2CC2)C1 + [H] (hydrogen atom), 97.5
C-C: BrC1C[CH]CCC1 + [CH]1CC1, 98.4
C-H: BrC1C[CH]CC(C2CC2)C1 + [H] (hydrogen atom), 99.0
C-H: BrC1CC[CH]C(C2CC2)C1 + [H] (hydrogen atom), 99.4
C-H: BrC1CCCC([C]2CC2)C1 + [H] (hydrogen atom), 106.7
C-H: BrC1CCCC(C2[CH]C2)C1 + [H] (hydrogen atom), 108.9